Computed bond dissociation enthalpies of CC#CC(=C=O)CC(N)=O (gas phase, 298.15 K, ±2 kJ/mol):

| bond | radicals formed | bond dissociation enthalpy (kJ/mol) |
| --- | --- | --- |
| C-C | [CH3] (methyl radical) + [C]#CC(=C=O)CC(N)=O | 462.5 |
| C-C | [C]#CC + NC(=O)C[C]=C=O | 523.6 |
| C-C | CC#C[C]=C=O + [CH2]C(N)=O | 323.0 |
| C-C | [CH2]C(=C=O)C#CC + N[C]=O | 325.1 |
| C-N | CC#CC(=C=O)C[C]=O + [NH2] (amino radical) | 418.3 |
| C-H | [CH2]C#CC(=C=O)CC(N)=O + [H] (hydrogen atom) | 369.8 |
| C-H | CC#CC(=C=O)[CH]C(N)=O + [H] (hydrogen atom) | 364.0 |
| N-H | CC#CC(=C=O)CC([NH])=O + [H] (hydrogen atom) | 476.2 |